## Bond lengths and angles of N=C(CCl)c1ccc(F)cc1 (computed, gas phase, atoms numbered as in the SMILES, hydrogens last)

bond: length (Å)
N1=C2: 1.271
C2-C3: 1.516
C3-Cl4: 1.772
C2-C5: 1.487
C5:C6: 1.399
C6:C7: 1.384
C7:C8: 1.386
C8-F9: 1.340
C8:C10: 1.380
C10:C11: 1.391
C11:C5: 1.395

angle: value (degrees)
N1-C2-C3: 125.1
N1-C2-C5: 119.4
C3-C2-C5: 115.6
C2-C3-Cl4: 113.3
C2-C5-C6: 118.9
C2-C5-C11: 122.2
C6-C5-C11: 118.8
C5-C6-C7: 120.9
C6-C7-C8: 118.6
C7-C8-F9: 118.8
C7-C8-C10: 122.3
F9-C8-C10: 118.9
C8-C10-C11: 118.4
C10-C11-C5: 121.0